Calculated reaction thermochemistry (isolated molecules, 298.15 K, ±3 kJ/mol):

| reaction | type | reaction enthalpy (kJ/mol) | ΔG (kJ/mol) |
| --- | --- | --- | --- |
| O=CC1CCC(C=O)C1 + NO ⇌ O=CC1CCC(C=NO)C1 + O | oxime formation | -52.9 | -46.3 |
| O=CC1CCC(C=O)C1 + C#N ⇌ N#CC(O)C1CCC(C=O)C1 | addition of hydrogen cyanide to the carbonyl group | -66.0 | -16.2 |
| O=CC1CCC(S)C1 + ClCl ⇌ O=CC1CCC(S)(Cl)C1 + Cl | chlorination of a saturated carbon | -126.7 | -123.5 |
| O=CC1CCC(S)C1 + C#N ⇌ N#CC(O)C1CCC(S)C1 | addition of hydrogen cyanide to the carbonyl group | -57.1 | -10.2 |
| O=[N+]([O-])C1CCC(S)C1 + ClCl ⇌ O=[N+]([O-])C1CCC(S)C1Cl + Cl | chlorination of a saturated carbon | -118.8 | -115.6 |
| O=[N+]([O-])C1CCC(S)C1 + 3 [H][H] ⇌ NC1CCC(S)C1 + 2 O | reduction of the nitro group with hydrogen | -430.2 | -414.8 |
| O=[N+]([O-])C1CCCC1 + ClCl ⇌ O=[N+]([O-])C1CCC(Cl)C1 + Cl | chlorination of a saturated carbon | -130.5 | -127.1 |
| O=[N+]([O-])C1CCCC1 + ClCl ⇌ O=[N+]([O-])C1(Cl)CCCC1 + Cl | chlorination of a saturated carbon | -108.8 | -105.9 |
| OB(O)C1CCC(F)C1 + ClCl ⇌ OB(O)C1CCC(F)(Cl)C1 + Cl | chlorination of a saturated carbon | -116.6 | -115.7 |
| OB(O)C1CCC(F)C1 + ClCl ⇌ OB(O)C1CCC(F)C1Cl + Cl | chlorination of a saturated carbon | -125.5 | -124.3 |
| OB(O)C1CCCC1 + ClCl ⇌ OB(O)C1(Cl)CCCC1 + Cl | chlorination of a saturated carbon | -149.2 | -143.8 |
| OB(O)C1CCCC1 + ClCl ⇌ OB(O)C1CCCC1Cl + Cl | chlorination of a saturated carbon | -143.6 | -138.0 |
| OC1CCC(C2CC2)C1 + [H][H] ⇌ CC(C)C1CCC(O)C1 | opening of the three-membered ring with hydrogen | -157.1 | -121.1 |
| OC1CCC(C2CC2)C1 ⇌ C1=CCC(C2CC2)C1 + O | loss of water | 36.8 | -9.0 |
| OC1CCC(F)C1 + ClCl ⇌ OC1(Cl)CCC(F)C1 + Cl | chlorination of a saturated carbon | -142.4 | -138.8 |
| OC1CCC(F)C1 ⇌ O=C1CCC(F)C1 + [H][H] | loss of hydrogen from the alcohol | 54.1 | 17.6 |
| OCC1CCC(S)C1 + ClCl ⇌ OCC1CCC(S)(Cl)C1 + Cl | chlorination of a saturated carbon | -130.2 | -126.5 |
| OCC1CCC(S)C1 + ClCl ⇌ OCC1CC(S)CC1Cl + Cl | chlorination of a saturated carbon | -132.4 | -128.0 |
| OCCC1CCC(S)C1 + ClCl ⇌ OCCC1CC(S)CC1Cl + Cl | chlorination of a saturated carbon | -131.8 | -127.5 |
| OCCC1CCC(S)C1 ⇌ O=CCC1CCC(S)C1 + [H][H] | loss of hydrogen from the alcohol | 68.2 | 31.8 |
| OCCC1CCCC1 ⇌ C=CC1CCCC1 + O | loss of water | 32.7 | -13.3 |
| OCCC1CCCC1 + C ⇌ CCC1CCCC1 + CO | exchange of groups with methane | 23.5 | 15.9 |
| [SiH3]C1CCCC1 + ClCl ⇌ [SiH3]C1(Cl)CCCC1 + Cl | chlorination of a saturated carbon | -134.0 | -129.5 |
| [SiH3]C1CCCC1 + ClCl ⇌ [SiH3]C1CCCC1Cl + Cl | chlorination of a saturated carbon | -133.9 | -130.1 |